## Conformers, computed (isolated molecules, atoms numbered as in the SMILES, hydrogens last, from a machine-learned potential, ±0.1 kcal/mol)

### FC(F)[C@@H]1C[C@@H]2NCS[C@]2(Cl)CN1

conformer,shape,energy above the lowest (kcal/mol)
1,F1-C2-C4-C5 -176°,0.00
2,F1-C2-C4-C5 60°; C2 on C4 equatorial; N7 on C6 equatorial; S9 on C10 axial; Cl11 on C10 equatorial,1.49
3,F1-C2-C4-C5 59°,1.58
4,F1-C2-C4-C5 -178°,2.31
5,F1-C2-C4-C5 179°; C2 on C4 equatorial; N7 on C6 equatorial; S9 on C10 axial; Cl11 on C10 equatorial,3.68

### FC(F)[C@@H]1C[C@H]2NCS[C@@]2(Cl)CN1

conformer,shape,energy above the lowest (kcal/mol)
1,F1-C2-C4-C5 -57°; C2 on C4 equatorial; N7 on C6 axial; S9 on C10 equatorial; Cl11 on C10 axial,0.00
2,F1-C2-C4-C5 -179°,0.96
3,F1-C2-C4-C5 -63°; C2 on C4 equatorial; N7 on C6 axial; S9 on C10 equatorial; Cl11 on C10 axial,1.67
4,F1-C2-C4-C5 -167°,3.10
5,F1-C2-C4-C5 177°; C2 on C4 equatorial; N7 on C6 axial; S9 on C10 equatorial; Cl11 on C10 axial,3.79

### Nc1c(Br)noc1O

conformer,shape,energy above the lowest (kcal/mol)
1,H9-N1-C2-C3 -61°; O6-C7-O8-H11 -180°,0.00
2,H9-N1-C2-C3 -34°; O6-C7-O8-H11 -2°,2.35

### Cc1cccc(OCC(C)(C)C)c1

conformer,shape,energy above the lowest (kcal/mol)
1,C5-C6-O7-C8 -1°; C6-O7-C8-C9 -179°; O7-C8-C9-C10 -60°,0.00
2,C5-C6-O7-C8 1°; C6-O7-C8-C9 180°; O7-C8-C9-C10 61°,0.02
3,C5-C6-O7-C8 -180°; C6-O7-C8-C9 179°; O7-C8-C9-C10 180°,0.05
4,C5-C6-O7-C8 180°; C6-O7-C8-C9 -180°; O7-C8-C9-C10 -60°,0.11

### COc1ccc(CN(C=O)C[S@@](C)=O)cc1

conformer,shape,energy above the lowest (kcal/mol)
1,C1-O2-C3-C4 1°; C5-C6-C7-N8 -70°; C6-C7-N8-C9 123°; C7-N8-C9-O10 178°; C7-N8-C11-S12 -77°,0.00
2,C1-O2-C3-C4 -1°; C5-C6-C7-N8 -109°; C6-C7-N8-C9 -123°; C7-N8-C9-O10 -178°; C7-N8-C11-S12 77°,1.07
3,C1-O2-C3-C4 180°; C5-C6-C7-N8 -74°; C6-C7-N8-C9 118°; C7-N8-C9-O10 2°; C7-N8-C11-S12 -74°,2.08
4,C1-O2-C3-C4 -179°; C5-C6-C7-N8 67°; C6-C7-N8-C9 -113°; C7-N8-C9-O10 179°; C7-N8-C11-S12 81°,2.32
5,C1-O2-C3-C4 180°; C5-C6-C7-N8 -111°; C6-C7-N8-C9 -113°; C7-N8-C9-O10 179°; C7-N8-C11-S12 81°,2.59

### CC(=O)C[C@@H]1COC(=O)[C@@H]1CC(=O)O

conformer,shape,energy above the lowest (kcal/mol)
1,C1-C2-C4-C5 -179°; C2-C4-C5-C6 -175°; C8-C10-C11-C12 165°; C10-C11-C12-O13 110°; C11-C12-O14-H26 175°,0.00
2,C1-C2-C4-C5 69°; C2-C4-C5-C6 -167°; C8-C10-C11-C12 174°; C10-C11-C12-O13 9°; C11-C12-O14-H26 -177°,0.12
3,C1-C2-C4-C5 175°; C2-C4-C5-C6 -172°; C8-C10-C11-C12 -56°; C10-C11-C12-O13 -5°; C11-C12-O14-H26 -179°,0.23
4,C1-C2-C4-C5 -91°; C2-C4-C5-C6 -73°; C8-C10-C11-C12 178°; C10-C11-C12-O13 3°; C11-C12-O14-H26 180°,0.25
5,C1-C2-C4-C5 177°; C2-C4-C5-C6 -70°; C8-C10-C11-C12 65°; C10-C11-C12-O13 -146°; C11-C12-O14-H26 180°,1.25